**Reaction enthalpies from bond strengths, calculated (gas phase, 298.15 K, bond dissociation enthalpies in kJ/mol, from a machine-learned potential, ±3 kJ/mol)**

CSc1c[nH]c2cc(OC(C)=O)ccc12 + hydrogen fluoride (F) → CC(=O)F + CSc1c[nH]c2cc(O)ccc12
Broken: C-O in CSc1c[nH]c2cc(OC(C)=O)ccc12 302, F-H in hydrogen fluoride (F) 570
Formed: C-F in CC(=O)F 509, O-H in CSc1c[nH]c2cc(O)ccc12 348
ΔH = 872 - 857 = 15 kJ/mol